## Conformers (calculated, gas phase, atoms numbered as in the SMILES, hydrogens last, ±0.4 kJ/mol)

### CC(=O)N[SiH2]Cc1ccc(F)cc1

conformer: shape, relative energy (kJ/mol)
1: C1-C2-N4-Si5 -174°; C2-N4-Si5-C6 58°; N4-Si5-C6-C7 43°; Si5-C6-C7-C8 83°, 0.0
2: C1-C2-N4-Si5 177°; C2-N4-Si5-C6 64°; N4-Si5-C6-C7 -180°; Si5-C6-C7-C8 -91°, 5.5
3: C1-C2-N4-Si5 -174°; C2-N4-Si5-C6 -178°; N4-Si5-C6-C7 -47°; Si5-C6-C7-C8 101°, 9.1
4: C1-C2-N4-Si5 -176°; C2-N4-Si5-C6 -180°; N4-Si5-C6-C7 -47°; Si5-C6-C7-C8 100°, 9.7

### CC[C@@H](c1ncn(C(C)C)c1OC)c1ccnn1CO

1: C1-C2-C3-C4 169°; C2-C3-C4-N5 31°; C6-N7-C8-C9 57°; N7-C11-O12-C13 99°; C2-C3-C14-C15 95°; hydrogen bond O20-H···N5 1.88 Å, 0.0
2: C1-C2-C3-C4 -178°; C2-C3-C4-N5 55°; C6-N7-C8-C9 25°; N7-C11-O12-C13 97°; C2-C3-C14-C15 124°; hydrogen bond O20-H···N5 1.85 Å, 1.0
3: C1-C2-C3-C4 62°; C2-C3-C4-N5 32°; C6-N7-C8-C9 97°; N7-C11-O12-C13 -177°; C2-C3-C14-C15 92°; hydrogen bond O20-H···N5 1.88 Å, 2.7
4: C1-C2-C3-C4 69°; C2-C3-C4-N5 61°; C6-N7-C8-C9 59°; N7-C11-O12-C13 -89°; C2-C3-C14-C15 127°; hydrogen bond O20-H···N5 1.85 Å, 5.4
5: C1-C2-C3-C4 179°; C2-C3-C4-N5 92°; C6-N7-C8-C9 64°; N7-C11-O12-C13 145°; C2-C3-C14-C15 119°; hydrogen bond O20-H···N5 1.85 Å, 11.8